Computed electron affinities of radicals (isolated molecules, 298.15 K, machine-learned potential, ±0.019 eV)

radical            anion               electron affinity (eV)
[O]Nc1nnsn1        [O-]Nc1nnsn1        1.792
O[N]c1nnsn1        O[N-]c1nnsn1        2.430
[O]c1cc(F)co1      [O-]c1cc(F)co1      2.047
[O]c1cc[nH]c1      [O-]c1cc[nH]c1      1.310
OC1=C[N]C=C1       Oc1cc[n-]c1         1.906
[O]c1ccc(O)c(O)c1  [O-]c1ccc(O)c(O)c1  2.007
[O]c1ccc(O)cc1O    [O-]c1ccc(O)cc1O    2.111
[O]c1cc(O)ccc1O    [O-]c1cc(O)ccc1O    2.315
[O]c1ccn(C(F)F)n1  [O-]c1ccn(C(F)F)n1  2.510
[O]c1ccnn1C(F)F    [O-]c1ccnn1C(F)F    2.751
[O]c1ccnnc1        [O-]c1ccnnc1        3.314
[O]c1ccnnn1        [O-]c1ccnnn1        3.386
[O]c1cnn[nH]1      [O-]c1cnn[nH]1      2.576
OC1=CN=N[N]1       Oc1cnn[n-]1         3.046
[O]c1cnncc1F       [O-]c1cnncc1F       3.481
[O]c1cnncn1        [O-]c1cnncn1        3.657
[O]c1cnnn1C(F)F    [O-]c1cnnn1C(F)F    3.132